Reaction energies, calculated (gas phase, 298.15 K, from a machine-learned potential, ±0.7 kcal/mol):

{"reaction": "C#CCC1C(=O)C(c2ccco2)CC1Cl + Cl = C#CCC1CCC(c2ccco2)C1=O + ClCl", "type": "reverse of the chlorination of a saturated carbon", "heat_of_reaction_kcal_per_mol": 30.5}
{"reaction": "C=CCC1CCC(c2ccco2)C1=O = C#CCC1CCC(c2ccco2)C1=O + [H][H]", "type": "reverse of the hydrogenation of the C#C bond to C=C", "heat_of_reaction_kcal_per_mol": 40.0}
{"reaction": "C#CC + CC1CCC(c2ccco2)C1=O = C#CCC1CCC(c2ccco2)C1=O + C", "type": "reverse of the exchange of groups with methane", "heat_of_reaction_kcal_per_mol": -2.0}
{"reaction": "C#CCC1CC(Cl)C(c2ccco2)C1=O + Cl = C#CCC1CCC(c2ccco2)C1=O + ClCl", "type": "reverse of the chlorination of a saturated carbon", "heat_of_reaction_kcal_per_mol": 30.4}
{"reaction": "C#CCC1CCC(c2ccco2)C1(O)O = C#CCC1CCC(c2ccco2)C1=O + O", "type": "reverse of the hydration of the carbonyl group", "heat_of_reaction_kcal_per_mol": 6.5}
{"reaction": "C#CCC1CCC(c2ccc(Cl)o2)C1=O + Cl = C#CCC1CCC(c2ccco2)C1=O + ClCl", "type": "reverse of the chlorination of the aromatic ring", "heat_of_reaction_kcal_per_mol": 26.8}
{"reaction": "C#CCC1CCC(c2ccco2)C1O = C#CCC1CCC(c2ccco2)C1=O + [H][H]", "type": "reverse of the hydrogenation of the C=O bond", "heat_of_reaction_kcal_per_mol": 14.8}
{"reaction": "C#CCC1CCC(c2ccc([N+](=O)[O-])o2)C1=O + O = C#CCC1CCC(c2ccco2)C1=O + O[N+](=O)[O-]", "type": "reverse of the nitration of the aromatic ring with nitric acid", "heat_of_reaction_kcal_per_mol": 26.4}
{"reaction": "CC(=O)NCC=CC(CC1CC1)=NO + O = CC(=O)NCC=CC(=O)CC1CC1 + NO", "type": "reverse of the oxime formation", "heat_of_reaction_kcal_per_mol": 12.1}
{"reaction": "CCCCC(=O)C=CCNC(C)=O = CC(=O)NCC=CC(=O)CC1CC1 + [H][H]", "type": "reverse of the opening of the three-membered ring with hydrogen", "heat_of_reaction_kcal_per_mol": 36.1}
{"reaction": "CC(=O)NCC=CC(O)(C#N)CC1CC1 = CC(=O)NCC=CC(=O)CC1CC1 + C#N", "type": "reverse of the addition of hydrogen cyanide to the carbonyl group", "heat_of_reaction_kcal_per_mol": 10.6}
{"reaction": "CC(=O)NCCC(Cl)C(=O)CC1CC1 = CC(=O)NCC=CC(=O)CC1CC1 + Cl", "type": "reverse of the addition of hydrogen chloride to the C=C bond", "heat_of_reaction_kcal_per_mol": 14.5}
{"reaction": "CC(=O)NCC1CC=CCC1C(=O)CC1CC1 = CC(=O)NCC=CC(=O)CC1CC1 + C=CC=C", "type": "reverse of the Diels-Alder reaction with 1,3-butadiene", "heat_of_reaction_kcal_per_mol": 40.8}
{"reaction": "COC(O)(C=CCNC(C)=O)CC1CC1 = CC(=O)NCC=CC(=O)CC1CC1 + CO", "type": "reverse of the addition of methanol to the carbonyl group", "heat_of_reaction_kcal_per_mol": 8.2}
{"reaction": "CC(=O)NCC(Br)CC(=O)CC1CC1 = CC(=O)NCC=CC(=O)CC1CC1 + Br", "type": "reverse of the addition of hydrogen bromide to the C=C bond", "heat_of_reaction_kcal_per_mol": 18.2}
{"reaction": "CN=C(C=CCNC(C)=O)CC1CC1 + O = CC(=O)NCC=CC(=O)CC1CC1 + CN", "type": "reverse of the imine formation with methylamine", "heat_of_reaction_kcal_per_mol": 0.5}
{"reaction": "C=NO + Cc1ccsc1O = ON=Cc1ccsc1O + C", "type": "reverse of the exchange of groups with methane", "heat_of_reaction_kcal_per_mol": -15.1}
{"reaction": "ON=Cc1c(Cl)csc1O + Cl = ON=Cc1ccsc1O + ClCl", "type": "reverse of the chlorination of the aromatic ring", "heat_of_reaction_kcal_per_mol": 28.0}
{"reaction": "ONCc1ccsc1O = ON=Cc1ccsc1O + [H][H]", "type": "reverse of the hydrogenation of the C=N bond", "heat_of_reaction_kcal_per_mol": 9.7}
{"reaction": "ON=Cc1cc(Cl)sc1O + Cl = ON=Cc1ccsc1O + ClCl", "type": "reverse of the chlorination of the aromatic ring", "heat_of_reaction_kcal_per_mol": 24.9}
{"reaction": "O=[N+]([O-])c1cc(C=NO)c(O)s1 + O = ON=Cc1ccsc1O + O[N+](=O)[O-]", "type": "reverse of the nitration of the aromatic ring with nitric acid", "heat_of_reaction_kcal_per_mol": 27.4}
{"reaction": "O=[N+]([O-])c1csc(O)c1C=NO + O = ON=Cc1ccsc1O + O[N+](=O)[O-]", "type": "reverse of the nitration of the aromatic ring with nitric acid", "heat_of_reaction_kcal_per_mol": 27.9}
{"reaction": "O=C(O)c1cccc(C=CCO)c1 + Cl = O=C(O)c1cccc(C=CCCl)c1 + O", "type": "reverse of the exchange of chlorine for hydroxyl", "heat_of_reaction_kcal_per_mol": -5.8}
{"reaction": "O=C(O)c1cccc(C=CC(Cl)Cl)c1 + Cl = O=C(O)c1cccc(C=CCCl)c1 + ClCl", "type": "reverse of the chlorination of a saturated carbon", "heat_of_reaction_kcal_per_mol": 26.6}
{"reaction": "O=C(O)c1cccc(C(Br)CCCl)c1 = O=C(O)c1cccc(C=CCCl)c1 + Br", "type": "reverse of the addition of hydrogen bromide to the C=C bond", "heat_of_reaction_kcal_per_mol": 15.4}
{"reaction": "O=C(O)c1cccc(CC(Cl)CCl)c1 = O=C(O)c1cccc(C=CCCl)c1 + Cl", "type": "reverse of the addition of hydrogen chloride to the C=C bond", "heat_of_reaction_kcal_per_mol": 14.0}
{"reaction": "O=C(O)c1cccc(C(Br)C(Br)CCl)c1 = O=C(O)c1cccc(C=CCCl)c1 + BrBr", "type": "reverse of the addition of bromine to the C=C bond", "heat_of_reaction_kcal_per_mol": 25.0}
{"reaction": "CNC(=O)c1cccc(C=CCCl)c1 + O = O=C(O)c1cccc(C=CCCl)c1 + CN", "type": "reverse of the condensation of the acid with methylamine", "heat_of_reaction_kcal_per_mol": 5.8}
{"reaction": "ClCC=Cc1ccccc1 + O=C=O = O=C(O)c1cccc(C=CCCl)c1", "type": "reverse of the loss of carbon dioxide", "heat_of_reaction_kcal_per_mol": 4.1}
{"reaction": "O=C(O)c1cccc(CC(O)CCl)c1 = O=C(O)c1cccc(C=CCCl)c1 + O", "type": "reverse of the addition of water to the C=C bond", "heat_of_reaction_kcal_per_mol": 10.2}
{"reaction": "CC + NCCC=NCOC=O = CC(=O)OCN=CCCN + C", "type": "reverse of the exchange of groups with methane", "heat_of_reaction_kcal_per_mol": -12.2}
{"reaction": "NCCC=NCOC(=O)CCl + Cl = CC(=O)OCN=CCCN + ClCl", "type": "reverse of the chlorination of a saturated carbon", "heat_of_reaction_kcal_per_mol": 23.1}
{"reaction": "CC(=O)OCNCCCN = CC(=O)OCN=CCCN + [H][H]", "type": "reverse of the hydrogenation of the C=N bond", "heat_of_reaction_kcal_per_mol": 22.5}
{"reaction": "CC(=O)OCN=CC(Cl)CN + Cl = CC(=O)OCN=CCCN + ClCl", "type": "reverse of the chlorination of a saturated carbon", "heat_of_reaction_kcal_per_mol": 29.5}
{"reaction": "CC(=O)O + NCCC=NCO = CC(=O)OCN=CCCN + O", "type": "reverse of the hydrolysis of the C(=O)-O bond", "heat_of_reaction_kcal_per_mol": -2.7}
{"reaction": "CCn1cc(F)cn1 + CO = OCCn1cc(F)cn1 + C", "type": "reverse of the exchange of groups with methane", "heat_of_reaction_kcal_per_mol": -7.3}
{"reaction": "O=[N+]([O-])c1c(F)cnn1CCO + O = OCCn1cc(F)cn1 + O[N+](=O)[O-]", "type": "reverse of the nitration of the aromatic ring with nitric acid", "heat_of_reaction_kcal_per_mol": 20.7}
{"reaction": "O=CCn1cc(F)cn1 + [H][H] = OCCn1cc(F)cn1", "type": "reverse of the loss of hydrogen from the alcohol", "heat_of_reaction_kcal_per_mol": -21.9}
{"reaction": "O=[N+]([O-])c1nn(CCO)cc1F + O = OCCn1cc(F)cn1 + O[N+](=O)[O-]", "type": "reverse of the nitration of the aromatic ring with nitric acid", "heat_of_reaction_kcal_per_mol": 22.6}
{"reaction": "OCC(Cl)n1cc(F)cn1 + Cl = OCCn1cc(F)cn1 + ClCl", "type": "reverse of the chlorination of a saturated carbon", "heat_of_reaction_kcal_per_mol": 28.8}
{"reaction": "OCCn1ncc(F)c1Cl + Cl = OCCn1cc(F)cn1 + ClCl", "type": "reverse of the chlorination of the aromatic ring", "heat_of_reaction_kcal_per_mol": 25.0}
{"reaction": "OC(Cl)Cn1cc(F)cn1 + Cl = OCCn1cc(F)cn1 + ClCl", "type": "reverse of the chlorination of a saturated carbon", "heat_of_reaction_kcal_per_mol": 33.9}
{"reaction": "O=c1cc(-c2occc2[N+](=O)[O-])[nH]c(=O)[nH]1 + O = O=c1cc(-c2ccco2)[nH]c(=O)[nH]1 + O[N+](=O)[O-]", "type": "reverse of the nitration of the aromatic ring with nitric acid", "heat_of_reaction_kcal_per_mol": 23.3}
{"reaction": "O=c1cc(-c2occc2Cl)[nH]c(=O)[nH]1 + Cl = O=c1cc(-c2ccco2)[nH]c(=O)[nH]1 + ClCl", "type": "reverse of the chlorination of the aromatic ring", "heat_of_reaction_kcal_per_mol": 25.2}
{"reaction": "O=c1cc(-c2cc(Cl)co2)[nH]c(=O)[nH]1 + Cl = O=c1cc(-c2ccco2)[nH]c(=O)[nH]1 + ClCl", "type": "reverse of the chlorination of the aromatic ring", "heat_of_reaction_kcal_per_mol": 24.9}
{"reaction": "O=c1cc(-c2cc([N+](=O)[O-])co2)[nH]c(=O)[nH]1 + O = O=c1cc(-c2ccco2)[nH]c(=O)[nH]1 + O[N+](=O)[O-]", "type": "reverse of the nitration of the aromatic ring with nitric acid", "heat_of_reaction_kcal_per_mol": 24.2}
{"reaction": "CC(=N)OCC(C)Cl = C=CCOC(C)=N + Cl", "type": "reverse of the addition of hydrogen chloride to the C=C bond", "heat_of_reaction_kcal_per_mol": 18.3}
{"reaction": "CC(=N)OCCCCl = C=CCOC(C)=N + Cl", "type": "reverse of the addition of hydrogen chloride to the C=C bond", "heat_of_reaction_kcal_per_mol": 16.3}
{"reaction": "CC(=N)OCC(C)O = C=CCOC(C)=N + O", "type": "reverse of the addition of water to the C=C bond", "heat_of_reaction_kcal_per_mol": 15.2}
{"reaction": "C=CCOC(=N)CCl + Cl = C=CCOC(C)=N + ClCl", "type": "reverse of the chlorination of a saturated carbon", "heat_of_reaction_kcal_per_mol": 25.9}
{"reaction": "CCCOC(C)=N = C=CCOC(C)=N + [H][H]", "type": "reverse of the hydrogenation of the C=C bond", "heat_of_reaction_kcal_per_mol": 31.5}
{"reaction": "CC(=N)OCC(Br)CBr = C=CCOC(C)=N + BrBr", "type": "reverse of the addition of bromine to the C=C bond", "heat_of_reaction_kcal_per_mol": 30.0}
{"reaction": "CC(=N)OCC1CC=CCC1 = C=CCOC(C)=N + C=CC=C", "type": "reverse of the Diels-Alder reaction with 1,3-butadiene", "heat_of_reaction_kcal_per_mol": 41.0}
{"reaction": "CC(=N)OCCCBr = C=CCOC(C)=N + Br", "type": "reverse of the addition of hydrogen bromide to the C=C bond", "heat_of_reaction_kcal_per_mol": 18.5}